Bond strengths, calculated (isolated molecules, 298.15 K, from a machine-learned potential, ±0.5 kcal/mol)

**COC(=O)c1cocc1NC(C)=O**

bond: radicals formed; bond dissociation enthalpy (kcal/mol)
C-O: [CH3] (methyl radical) + CC(=O)Nc1cocc1C([O])=O; 90.9
C-O: C[O] (methoxy radical) + CC(=O)Nc1cocc1[C]=O; 101.8
C-C: CO[C]=O + CC(=O)Nc1[c]coc1; 119.8
C-N: COC(=O)c1[c]coc1 + CC([NH])=O; 121.6
C-N: COC(=O)c1cocc1[NH] + C[C]=O (acetyl radical); 86.5
C-C: COC(=O)c1cocc1N[C]=O + [CH3] (methyl radical); 90.3
C-H: [CH2]OC(=O)c1cocc1NC(C)=O + [H] (hydrogen atom); 99.6
C-H: COC(=O)c1[c]occ1NC(C)=O + [H] (hydrogen atom); 120.4
C-H: COC(=O)c1co[c]c1NC(C)=O + [H] (hydrogen atom); 122.3
N-H: COC(=O)c1cocc1[N]C(C)=O + [H] (hydrogen atom); 102.4
C-H: [CH2]C(=O)Nc1cocc1C(=O)OC + [H] (hydrogen atom); 97.8

**C#CC1(Cl)CC2(C(=O)Oc3nnn[nH]3)OCC2O1**

C-C: [C]#C + O=C(Oc1nnn[nH]1)C12C[C](Cl)OC1CO2; 116.6
C-Cl: C#C[C]1CC2(C(=O)Oc3nnn[nH]3)OCC2O1 + [Cl] (chlorine atom); 68.3
C-C: C#CC1(Cl)C[C]2OCC2O1 + O=[C]Oc1nnn[nH]1; 94.4
C-O: C#CC1(Cl)CC2([C]=O)OCC2O1 + [O]c1nnn[nH]1; 75.7
C-O: C#CC1(Cl)CC2(C([O])=O)OCC2O1 + [c]1nnn[nH]1; 107.3
C-H: [C]#CC1(Cl)CC2(C(=O)Oc3nnn[nH]3)OCC2O1 + [H] (hydrogen atom); 134.2
C-H: C#CC1(Cl)[CH]C2(C(=O)Oc3nnn[nH]3)OCC2O1 + [H] (hydrogen atom); 101.5
N-H: C#CC1(Cl)CC2(C(=O)OC3=NN=N[N]3)OCC2O1 + [H] (hydrogen atom); 106.4
C-H: C#CC1(Cl)CC2(C(=O)Oc3nnn[nH]3)O[CH]C2O1 + [H] (hydrogen atom); 97.8
C-H: C#CC1(Cl)CC2(C(=O)Oc3nnn[nH]3)OC[C]2O1 + [H] (hydrogen atom); 103.4

**O=C(CF)c1cccc(Cl)c1**

C-C: O=[C]c1cccc(Cl)c1 + [CH2]F; 81.9
C-F: [CH2]C(=O)c1cccc(Cl)c1 + [F] (fluorine atom); 102.4
C-C: O=[C]CF + Clc1c[c]ccc1; 97.1
C-Cl: O=C(CF)c1c[c]ccc1 + [Cl] (chlorine atom); 96.4
C-H: O=C([CH]F)c1cccc(Cl)c1 + [H] (hydrogen atom); 90.7
C-H: O=C(CF)c1[c]ccc(Cl)c1 + [H] (hydrogen atom); 112.6
C-H: O=C(CF)c1c[c]cc(Cl)c1 + [H] (hydrogen atom); 113.1
C-H: O=C(CF)c1cc[c]c(Cl)c1 + [H] (hydrogen atom); 114.7
C-H: O=C(CF)c1[c]c(Cl)ccc1 + [H] (hydrogen atom); 113.5

**CC(C)CON=O**

C-C: [CH3] (methyl radical) + C[CH]CON=O; 89.2
C-C: C[CH]C (isopropyl radical) + [CH2]ON=O; 86.9
C-O: [CH2]C(C)C + [O]N=O; 60.8
N-O: CC(C)C[O] + [N]=O; 41.6
C-H: [CH2]C(C)CON=O + [H] (hydrogen atom); 101.9
C-H: C[C](C)CON=O + [H] (hydrogen atom); 97.8
C-H: CC(C)[CH]ON=O + [H] (hydrogen atom); 97.1

**NC1CC1 (aminocyclopropane)**

C-N: [NH2] (amino radical) + [CH]1CC1; 95.6
N-H: [NH]C1CC1 + [H] (hydrogen atom); 95.8
C-H: N[C]1CC1 + [H] (hydrogen atom); 99.4
C-H: NC1[CH]C1 + [H] (hydrogen atom); 109.3

**COc1ccnc(C(C)=O)n1**

C-O: [CH3] (methyl radical) + CC(=O)c1nccc([O])n1; 82.2
C-O: C[O] (methoxy radical) + CC(=O)c1n[c]ccn1; 106.9
C-C: COc1ccn[c]n1 + C[C]=O (acetyl radical); 91.7
C-C: COc1ccnc([C]=O)n1 + [CH3] (methyl radical); 87.0
C-H: [CH2]Oc1ccnc(C(C)=O)n1 + [H] (hydrogen atom); 99.3
C-H: COc1[c]cnc(C(C)=O)n1 + [H] (hydrogen atom); 115.9
C-H: COc1c[c]nc(C(C)=O)n1 + [H] (hydrogen atom); 108.3
C-H: [CH2]C(=O)c1nccc(OC)n1 + [H] (hydrogen atom); 95.5